**Computed geometry and vibrations (isolated molecules, Å, at the energy minimum)**

**CC(C)(C)c1ccncc1C=O, C10H13NO**

25
C10H13NO
H 1.59 1.98 -1.78
C 1.13 1.52 0.82
H 1.24 -0.95 2.00
H 2.05 2.06 0.58
C 0.37 -1.60 1.85
C 1.88 -0.39 -0.67
C -0.69 -1.12 0.92
H 1.61 -1.01 -1.52
C 0.63 1.51 -1.59
C 0.76 0.61 -0.36
H -3.78 -0.28 -1.12
N -3.03 -1.46 0.39
H 0.35 0.94 -2.48
C -2.89 -0.52 -0.54
H -1.70 0.89 -1.58
H -0.11 2.30 -1.45
H 2.11 -1.05 0.17
H -2.03 -2.50 1.86
H 1.28 0.98 1.74
H 2.79 0.16 -0.92
H 0.34 2.26 0.99
O 0.30 -2.64 2.45
C -1.94 -1.74 1.10
C -1.70 0.16 -0.79
C -0.55 -0.13 -0.06

Frequencies (harmonic, cm-1): 42, 102, 120, 185, 190, 226, 266, 286, 296, 325, 351, 366, 393, 403, 444, 527, 550, 588, 669, 727, 775, 835, 854, 872, 948, 952, 962, 967, 1005, 1024, 1044, 1056, 1100, 1126, 1197, 1231, 1233, 1245, 1273, 1300, 1328, 1401, 1407, 1422, 1434, 1447, 1490, 1493, 1496, 1513, 1517, 1524, 1530, 1589, 1631, 1741, 3014, 3036, 3039, 3043, 3108, 3110, 3117, 3118, 3140, 3145, 3174, 3196, 3233
Zero-point energy: 553.2 kJ/mol
Entropy at 298.15 K (vibrations below 60 cm^-1 counted as 60): 436.5 J/(mol K)
Rotational constants (GHz): 1.220, 0.885, 0.580

**CC(C)(C)c1ccncc1CO, C10H15NO**

27
C10H15NO
H 2.84 0.84 0.29
H -2.55 -2.89 1.09
H 2.25 0.13 -2.05
C 1.20 0.03 -1.77
C -0.36 -0.47 0.12
C 1.11 -0.30 -0.27
H -0.20 -2.58 0.53
H 1.34 1.77 0.45
O -0.73 2.76 1.00
C 1.79 0.78 0.57
H 1.53 -2.41 -0.68
H 2.94 -1.41 -0.33
C -2.20 -1.91 0.80
H 1.74 0.53 1.63
H 0.76 -0.77 -2.36
C -1.32 0.57 0.09
N -3.10 -0.93 0.77
C 1.90 -1.59 -0.06
H -1.41 2.56 1.66
C -2.64 0.26 0.41
C -1.05 2.03 -0.18
H -0.22 2.19 -0.85
H -3.38 1.06 0.37
C -0.86 -1.72 0.49
H -1.94 2.46 -0.65
H 0.70 0.95 -2.03
H 1.88 -1.91 0.99

Frequencies (harmonic, cm-1): 74, 102, 126, 150, 195, 221, 246, 261, 283, 312, 334, 349, 364, 375, 406, 473, 524, 550, 596, 644, 706, 791, 826, 856, 874, 948, 953, 954, 964, 974, 1000, 1043, 1047, 1057, 1106, 1128, 1182, 1206, 1234, 1244, 1252, 1280, 1304, 1338, 1365, 1400, 1407, 1430, 1438, 1442, 1490, 1493, 1494, 1508, 1517, 1524, 1528, 1540, 1591, 1637, 3030, 3033, 3037, 3041, 3104, 3106, 3114, 3116, 3135, 3138, 3165, 3173, 3173, 3230, 3836
Zero-point energy: 616.6 kJ/mol
Entropy at 298.15 K (vibrations below 60 cm^-1 counted as 60): 444.0 J/(mol K)
Rotational constants (GHz): 1.163, 0.897, 0.596

**CC(C)(C)c1ccncc1F, C9H12FN**

23
C9H12FN
F -1.76 1.71 0.21
C 2.00 -0.52 -0.36
C -1.76 -2.29 0.55
H -1.80 -3.37 0.64
C -0.55 -1.68 0.25
C 0.82 0.45 -0.20
N -2.90 -1.64 0.72
H 1.28 0.89 1.87
H -0.13 1.96 -1.46
H 2.90 0.05 -0.59
H 2.09 1.94 0.71
C -2.85 -0.31 0.60
C -1.68 0.37 0.31
H 0.33 -2.29 0.12
H -3.76 0.25 0.74
H 2.18 -1.08 0.56
H 1.60 1.73 -1.76
H 0.43 0.54 -2.34
H 0.37 2.17 1.06
C 0.66 1.22 -1.52
H 1.83 -1.23 -1.17
C 1.15 1.42 0.93
C -0.47 -0.29 0.12

Frequencies (harmonic, cm-1): 74, 117, 210, 211, 252, 260, 296, 327, 333, 339, 394, 394, 482, 487, 552, 594, 607, 701, 769, 829, 851, 876, 933, 951, 959, 968, 989, 1046, 1060, 1093, 1132, 1208, 1233, 1247, 1256, 1272, 1308, 1325, 1402, 1403, 1431, 1447, 1488, 1498, 1498, 1510, 1516, 1528, 1534, 1598, 1649, 3032, 3036, 3039, 3106, 3107, 3112, 3115, 3142, 3144, 3180, 3187, 3221
Zero-point energy: 507.6 kJ/mol
Entropy at 298.15 K (vibrations below 60 cm^-1 counted as 60): 409.5 J/(mol K)
Rotational constants (GHz): 1.808, 0.944, 0.718